Bond lengths and angles (calculated, isolated molecules, atoms numbered as in the SMILES, hydrogens last)

**NC(=O)c1cccc(Cl)n1**

bond: length (Å)
N1-C2: 1.347
C2=O3: 1.218
C2-C4: 1.506
C4:C5: 1.386
C5:C6: 1.390
C6:C7: 1.386
C7:C8: 1.393
C8-Cl9: 1.731
C8:N10: 1.317
N10:C4: 1.341

angle: value (degrees)
N1-C2-O3: 124.7
N1-C2-C4: 114.2
O3-C2-C4: 121.1
C2-C4-C5: 119.2
C2-C4-N10: 117.2
C5-C4-N10: 123.5
C4-C5-C6: 118.0
C5-C6-C7: 119.2
C6-C7-C8: 117.5
C7-C8-Cl9: 118.8
C7-C8-N10: 124.5
Cl9-C8-N10: 116.7
C8-N10-C4: 117.2

**N#CCOC(=O)/C=C/[SiH3]**

bond: length (Å)
N1#C2: 1.155
C2-C3: 1.462
C3-O4: 1.426
O4-C5: 1.354
C5=O6: 1.203
C5-C7: 1.481
C7=C8: 1.338
C8-Si9: 1.861

angle: value (degrees)
N1-C2-C3: 178.1
C2-C3-O4: 107.5
C3-O4-C5: 113.1
O4-C5-O6: 122.8
O4-C5-C7: 110.7
O6-C5-C7: 126.5
C5-C7-C8: 120.4
C7-C8-Si9: 123.1

**CC(=O)N[C@@H](O[C@@]1(S)CCCN(C)C1)C(=O)O[C@@H]1CCC[C@@H]1Br**

bond: length (Å)
C1-C2: 1.507
C2=O3: 1.221
C2-N4: 1.360
N4-C5: 1.433
C5-O6: 1.401
O6-C7: 1.431
C7-S8: 1.820
C7-C9: 1.526
C9-C10: 1.524
C10-C11: 1.520
C11-N12: 1.455
N12-C13: 1.449
N12-C14: 1.452
C5-C15: 1.525
C15=O16: 1.206
C15-O17: 1.328
O17-C18: 1.429
C18-C19: 1.530
C19-C20: 1.546
C20-C21: 1.540
C21-C22: 1.519
C22-Br23: 1.954
C14-C7: 1.528
C22-C18: 1.518

angle: value (degrees)
C1-C2-O3: 121.9
C1-C2-N4: 115.6
O3-C2-N4: 122.5
C2-N4-C5: 122.5
N4-C5-O6: 114.9
N4-C5-C15: 108.1
O6-C5-C15: 103.1
C5-O6-C7: 120.0
O6-C7-S8: 113.4
O6-C7-C9: 111.4
O6-C7-C14: 104.2
S8-C7-C9: 111.6
S8-C7-C14: 106.3
C9-C7-C14: 109.5

**CC(=O)N[C@@H](O[C@@]1(S)CCCN(C)C1)C(=O)O[C@H]1CCC[C@@H]1Br**

bond: length (Å)
C1-C2: 1.507
C2=O3: 1.217
C2-N4: 1.365
N4-C5: 1.426
C5-O6: 1.414
O6-C7: 1.429
C7-S8: 1.823
C7-C9: 1.525
C9-C10: 1.525
C10-C11: 1.518
C11-N12: 1.455
N12-C13: 1.449
N12-C14: 1.448
C5-C15: 1.522
C15=O16: 1.205
C15-O17: 1.333
O17-C18: 1.428
C18-C19: 1.527
C19-C20: 1.550
C20-C21: 1.545
C21-C22: 1.517
C22-Br23: 1.938
C14-C7: 1.525
C22-C18: 1.512

angle: value (degrees)
C1-C2-O3: 122.2
C1-C2-N4: 115.0
O3-C2-N4: 122.7
C2-N4-C5: 122.8
N4-C5-O6: 113.0
N4-C5-C15: 109.3
O6-C5-C15: 103.1
C5-O6-C7: 118.3
O6-C7-S8: 111.8
O6-C7-C9: 112.0
O6-C7-C14: 102.6
S8-C7-C9: 108.2
S8-C7-C14: 112.1
C9-C7-C14: 110.2

**CC(=O)N[C@@H](O[C@]1(S)CCCN(C)C1)C(=O)O[C@@H]1CCC[C@@H]1Br**

bond: length (Å)
C1-C2: 1.506
C2=O3: 1.217
C2-N4: 1.368
N4-C5: 1.436
C5-O6: 1.398
O6-C7: 1.420
C7-S8: 1.841
C7-C9: 1.519
C9-C10: 1.523
C10-C11: 1.520
C11-N12: 1.458
N12-C13: 1.452
N12-C14: 1.452
C5-C15: 1.530
C15=O16: 1.198
C15-O17: 1.342
O17-C18: 1.435
C18-C19: 1.525
C19-C20: 1.551
C20-C21: 1.544
C21-C22: 1.521
C22-Br23: 1.940
C14-C7: 1.528
C22-C18: 1.518

angle: value (degrees)
C1-C2-O3: 123.0
C1-C2-N4: 114.5
O3-C2-N4: 122.5
C2-N4-C5: 121.7
N4-C5-O6: 112.4
N4-C5-C15: 111.4
O6-C5-C15: 107.5
C5-O6-C7: 116.7
O6-C7-S8: 108.1
O6-C7-C9: 105.3
O6-C7-C14: 111.8
S8-C7-C9: 111.3
S8-C7-C14: 110.6
C9-C7-C14: 109.7

**CO/C(C[N+](=O)[O-])=N\CCc1ccccc1**

bond: length (Å)
C1-O2: 1.429
O2-C3: 1.354
C3-C4: 1.512
C4-N5: 1.504
N5=O6: 1.218
N5-O7: 1.223
C3=N8: 1.265
N8-C9: 1.455
C9-C10: 1.534
C10-C11: 1.504
C11:C12: 1.395
C12:C13: 1.393
C13:C14: 1.391
C14:C15: 1.392
C15:C16: 1.390
C16:C11: 1.396

angle: value (degrees)
C1-O2-C3: 119.1
O2-C3-C4: 118.8
O2-C3-N8: 123.2
C4-C3-N8: 117.8
C3-C4-N5: 111.5
C4-N5-O6: 116.9
C4-N5-O7: 117.7
O6-N5-O7: 125.4
C3-N8-C9: 118.5
N8-C9-C10: 109.2
C9-C10-C11: 112.6
C10-C11-C12: 120.7
C10-C11-C16: 120.7
C12-C11-C16: 118.6